Vibrations (computed, gas phase, harmonic)

COC(=O)C[C@H](OC(C)=O)C1CC1, C9H14O4

Vibrational wavenumbers, cm⁻¹: 26, 40, 53, 67, 79, 98, 122, 151, 168, 199, 215, 277, 297, 344, 364, 389, 498, 547, 601, 608, 660, 709, 786, 839, 853, 874, 926, 945, 958, 983, 1026, 1038, 1052, 1070, 1076, 1086, 1130, 1137, 1177, 1186, 1206, 1218, 1226, 1244, 1254, 1284, 1311, 1367, 1404, 1416, 1452, 1461, 1478, 1480, 1481, 1488, 1497, 1509, 1521, 1798, 1803, 3062, 3066, 3067, 3097, 3118, 3142, 3144, 3149, 3155, 3160, 3181, 3182, 3233, 3252
Zero-point energy: 6.110 eV
Entropy at 298.15 K (vibrations below 60 cm^-1 counted as 60): 509.9 J/(mol K)
Rotational constants (GHz): 1.043, 0.535, 0.396

O=C(Oc1ncns1)[C@]12CCOC[C@H]1CCCO2, C11H14N2O4S

Vibrational wavenumbers, cm⁻¹: 28, 38, 62, 93, 102, 140, 168, 177, 195, 252, 286, 317, 357, 371, 382, 401, 410, 424, 502, 524, 564, 607, 617, 646, 651, 684, 714, 759, 779, 790, 841, 862, 882, 887, 916, 929, 930, 954, 961, 1012, 1037, 1065, 1078, 1096, 1122, 1131, 1157, 1170, 1204, 1216, 1221, 1250, 1257, 1263, 1292, 1304, 1311, 1314, 1317, 1337, 1360, 1371, 1385, 1392, 1408, 1412, 1428, 1437, 1477, 1493, 1502, 1516, 1518, 1528, 1552, 1802, 2968, 3017, 3045, 3050, 3058, 3064, 3073, 3093, 3102, 3113, 3120, 3126, 3128, 3233
Zero-point energy: 6.951 eV
Entropy at 298.15 K (vibrations below 60 cm^-1 counted as 60): 517.8 J/(mol K)
Rotational constants (GHz): 0.746, 0.257, 0.222